Calculated positions (Å) and forces (eV/Å, ±0.009), a distorted molecule. Atoms in the order of the SMILES, hydrogens last

C=CC/C(CCC)=N/O

Energy above the relaxed shape: 4.964 eV

atom x y z Fx Fy Fz
C1 -1.318 1.966 1.940 1.336 0.392 1.760
C2 -1.495 0.762 1.418 0.119 -4.370 0.493
C3 -1.944 0.347 -0.013 0.042 6.661 1.451
C4 -0.957 -0.389 -0.840 -0.046 8.482 6.804
C5 0.368 -0.061 -0.955 2.879 6.749 -1.281
C6 1.363 -0.526 -0.021 -6.305 -7.166 1.774
C7 2.659 -0.315 -0.217 10.907 5.590 -1.655
N8 -1.459 -1.329 -1.257 -5.120 -11.463 -5.288
O9 -0.485 -2.116 -1.925 -1.850 -4.524 -1.117
H10 -1.380 2.914 1.380 -0.101 -0.700 0.248
H11 -0.900 2.006 3.015 -1.004 0.195 -1.825
H12 -1.379 -0.282 2.106 -0.083 3.150 -1.489
H13 -2.893 -0.072 0.126 -1.068 -1.349 -0.328
H14 -2.239 1.474 -0.407 0.927 -2.617 0.065
H15 0.521 -0.272 -2.014 1.279 0.516 0.087
H16 0.468 1.071 -0.651 -0.639 -1.086 -1.737
H17 1.268 -1.630 -0.312 0.070 0.367 1.353
H18 0.971 -0.452 1.009 0.459 0.178 -0.384
H19 3.438 -0.622 0.502 -0.870 -1.574 -0.233
H20 3.079 0.779 0.031 -1.610 -0.888 -0.938
H21 3.116 -0.423 -1.283 -1.133 -0.312 1.761
H22 -0.987 -3.064 -2.069 1.810 3.771 0.481